A relaxed molecule: computed positions (Å); atoms in no particular order

Positions:
H1 1.29 -0.85 -1.29
H2 1.01 0.03 2.96
O3 -1.47 0.25 0.02
C4 -0.07 0.10 2.79
F5 0.73 0.45 -3.49
H6 -0.84 1.05 -2.40
F7 0.91 1.66 -1.67
O8 0.19 -1.07 0.83
H9 -0.24 -1.38 -1.98
C10 0.18 0.68 -2.27
O11 -0.54 -1.03 2.07
C12 0.25 -0.58 -1.44
H13 -0.60 0.05 3.74
H14 -0.32 1.02 2.27
C15 -0.48 -0.39 -0.14

Bonds of each atom but hydrogen, with their lengths:
O3: C15 1.19
C4: H2 1.10, O11 1.42, H13 1.09, H14 1.09
F5: C10 1.36
F7: C10 1.36
O8: O11 1.44, C15 1.36
C10: F5 1.36, H6 1.09, F7 1.36, C12 1.51
O11: C4 1.42, O8 1.44
C12: H1 1.08, H9 1.08, C10 1.51, C15 1.50
C15: O3 1.19, O8 1.36, C12 1.50

Double bond: O3=C15

SMILES: COOC(=O)CC(F)F

Atoms in the order of the SMILES: C4, O11, O8, C15, O3, C12, C10, F7, F5